# Enthalpies of homolysis of COc1ccc(C(O)C=CC(C)(C)C)cc1, computed (isolated molecules, 298.15 K, ±0.03 eV)

| bond | radicals formed | enthalpy of homolysis (eV) |
| --- | --- | --- |
| C-H | COc1[c]cc(C(O)C=CC(C)(C)C)cc1 + [H] (hydrogen atom) | 4.885 |
| C-H | COc1c[c]c(C(O)C=CC(C)(C)C)cc1 + [H] (hydrogen atom) | 4.884 |
| C-H | COc1ccc(C(O)[C]=CC(C)(C)C)cc1 + [H] (hydrogen atom) | 4.730 |
| C-H | COc1ccc(C(O)C=[C]C(C)(C)C)cc1 + [H] (hydrogen atom) | 4.696 |
| O-H | COc1ccc(C([O])C=CC(C)(C)C)cc1 + [H] (hydrogen atom) | 4.605 |
| C-H | [CH2]C(C)(C)C=CC(O)c1ccc(OC)cc1 + [H] (hydrogen atom) | 4.456 |
| C-O | C[O] (methoxy radical) + CC(C)(C)C=CC(O)c1cc[c]cc1 | 4.410 |
| C-C | [CH]=CC(O)c1ccc(OC)cc1 + C[C](C)C (tert-butyl radical) | 4.283 |
| C-H | [CH2]Oc1ccc(C(O)C=CC(C)(C)C)cc1 + [H] (hydrogen atom) | 4.223 |
| C-C | COc1ccc([CH]O)cc1 + [CH]=CC(C)(C)C | 3.740 |
| C-C | COc1cc[c]cc1 + CC(C)(C)C=C[CH]O | 3.715 |
| C-H | COc1ccc([C](O)C=CC(C)(C)C)cc1 + [H] (hydrogen atom) | 3.364 |
| C-O | COc1ccc([CH]C=CC(C)(C)C)cc1 + [OH] (hydroxyl radical) | 3.183 |
| C-C | COc1ccc(C(O)C=C[C](C)C)cc1 + [CH3] (methyl radical) | 3.180 |
| C-O | [CH3] (methyl radical) + CC(C)(C)C=CC(O)c1ccc([O])cc1 | 2.758 |